# Computed geometry (gas phase, Å, at the energy minimum)

## CN[C@@H]1C[C@@]1(/C=N\O)CCCC1CCCCC1, C14H26N2O

43
CN[C@@H]1C[C@@]1(/C=N\O)CCCC1CCCCC1 C14H26N2O
C -1.5715 -1.2206 2.6083
N 2.9448 -0.2732 -3.7718
C 2.7686 -0.5002 -2.3694
O -0.9313 0.7068 -1.9106
H 0.7276 -1.2564 -2.7192
H -1.8138 1.0153 -2.1289
H 0.8225 -0.9181 1.5252
H -0.5554 0.6274 2.9503
C 3.3552 -1.4760 -4.4825
H -2.8312 1.7687 3.3490
H 1.3136 1.5315 1.6152
C -3.2199 1.1977 2.5001
H -3.1102 -1.9461 3.9406
H -4.5811 0.0651 3.7417
N -0.1304 1.6516 -2.5752
C 0.9403 1.0556 0.7037
H 1.7377 2.1546 -2.9224
C -2.0924 0.9589 1.5008
H -4.0045 1.8046 2.0450
H 3.6424 -0.8110 -1.7979
H 0.2950 1.7848 0.2111
C 1.7733 0.3543 -1.6229
H -2.4911 0.4490 0.6164
H 4.2592 -1.9410 -4.0704
C -2.6989 -0.9914 3.6091
C 2.1314 0.7516 -0.2027
C -0.9815 0.0907 2.0918
H 2.7261 -0.0544 0.2376
H -1.9566 -1.7888 1.7540
H 1.4434 -1.7833 -1.1191
H -0.7817 -1.8265 3.0585
H 3.6279 0.4580 -3.9185
H -2.2945 -0.4951 4.4968
H -0.2926 -0.6343 0.1956
H 2.7828 1.6295 -0.2484
C -3.7952 -0.1196 3.0076
C 1.4528 -1.0807 -1.9391
H 3.5333 -1.2353 -5.5285
C 1.1158 1.4247 -2.4171
H 2.5498 -2.2069 -4.4340
C 0.1379 -0.1807 1.0908
H -4.2589 -0.6532 2.1721
H -1.6888 1.9123 1.1572

Rotational constants (GHz): 1.043, 0.193, 0.184

## CN[C@@H]1C[C@]1(/C=N/O)CCCC1CCCCC1, C14H26N2O

43
CN[C@@H]1C[C@]1(/C=N/O)CCCC1CCCCC1 C14H26N2O
C -1.9783 -0.6566 0.7664
H 0.9236 2.3056 -4.3869
C -1.0273 -0.1674 -0.3302
C 0.2323 1.7336 -2.4218
H -0.0451 -3.2008 2.1825
H 1.5039 0.7280 -1.0304
H -0.5912 -5.4244 1.0245
N 0.7908 -0.9913 3.0195
H -3.0852 -2.6656 2.2340
C -2.0868 -2.4835 2.6058
H -1.0679 1.9483 0.0433
H 3.3620 2.4546 -1.5137
C -1.2910 -1.4095 1.8873
C 2.0428 3.4178 -2.9082
H -2.3155 -5.1174 1.2590
H 2.0677 1.3455 -3.4661
H 0.1361 1.0880 0.9822
H -1.9441 -2.5969 3.6701
H -0.2390 0.8171 -2.7799
H 3.0639 4.1449 -1.1455
H -1.6882 -5.3681 -0.3702
H 1.3324 4.2504 -2.9093
H -2.5237 0.1941 1.1880
N -1.3056 -3.4857 0.4504
H -0.5470 2.5045 -2.4007
H 2.2847 -0.4566 3.9999
C 1.4816 2.8063 -0.5372
C 0.7650 1.5402 -1.0029
C -0.9536 -2.8612 1.6936
C 2.5880 3.2282 -1.4973
C -0.3904 -0.6046 2.7422
H -1.5960 -0.0521 -1.2541
C 1.3358 2.1555 -3.3877
C -1.4703 -4.9253 0.5995
H -0.7622 0.3351 3.1493
H -2.7156 -1.3271 0.3301
O 1.4201 -0.0617 3.8688
H -0.2773 -0.9408 -0.5241
H 1.8856 2.6497 0.4656
H 2.8475 3.6865 -3.5946
H 0.7452 3.6143 -0.4585
C -0.3226 1.1462 -0.0077
H -0.5854 -3.2980 -0.2351

Rotational constants (GHz): 0.688, 0.210, 0.178

## CN[C@@H]1C[C@]1(/C=N\O)CCCC1CCCCC1, C14H26N2O

43
CN[C@@H]1C[C@]1(/C=N\O)CCCC1CCCCC1 C14H26N2O
N 0.6217 0.9260 2.1823
H 1.0039 3.6297 -0.6008
H -0.5906 2.3330 2.1679
C 1.5391 0.3844 1.4772
H -3.1376 -2.8469 2.3572
H 0.0821 1.0603 -0.7491
H 1.4356 1.3027 -1.8366
H -1.5202 -3.4142 0.5676
C 0.3278 -1.7638 -0.5696
H 2.0680 4.7423 -1.4716
H -2.7770 -1.1397 2.1646
C 2.0129 0.8120 0.1339
H -3.4345 0.0406 -0.0549
C -3.8992 -1.9724 0.5320
H -0.7279 -2.4776 1.8276
H -4.0272 -2.9471 0.0508
H 4.0773 0.1152 0.6357
C 1.0576 0.6661 -1.0364
H 2.0019 -0.4634 1.9708
C 0.9215 -0.7629 -1.5587
C 3.4860 0.6109 -0.1218
H 1.9070 -1.1207 -1.8680
H 3.1646 2.3856 1.1609
C 2.0160 4.0269 -0.6536
H -2.1669 -2.2386 -1.6403
H 3.8707 3.2839 -1.0754
C -3.4788 -0.9503 -0.5179
H 1.0189 -1.8997 0.2679
H -4.2241 -0.8942 -1.3132
C -2.1094 -1.2853 -1.1017
H 0.2551 -2.7409 -1.0583
C -1.0460 -1.4012 -0.0112
H -1.8245 -0.5264 -1.8326
C -1.4799 -2.4243 1.0366
H -0.9787 -0.4309 0.4929
C 2.9729 1.9887 0.1651
N 2.9386 2.9290 -0.9107
O 0.0524 2.0293 1.5232
H -4.8656 -1.7014 0.9606
H 2.2170 4.5511 0.2886
H 0.3106 -0.7388 -2.4637
H 3.7741 0.4138 -1.1445
C -2.8451 -2.0906 1.6270

Rotational constants (GHz): 0.851, 0.246, 0.238

## CN[C@@H]1C[C@@H]1C#Cn1cnc2c1SCCCN2, C12H16N4S

33
CN[C@@H]1C[C@@H]1C#Cn1cnc2c1SCCCN2 C12H16N4S
H 4.1656 -2.1868 -1.5009
C -3.9920 0.2181 -0.3190
C -0.9890 1.3906 0.0703
C 1.5177 -2.6286 -1.1473
N 0.3148 1.6198 0.5341
H 0.7028 -3.1874 -0.6917
H -2.9233 -1.3298 -1.3675
C -1.7820 2.1754 0.8663
N -3.1636 2.3055 0.8113
H 2.1924 -1.9429 0.6469
C 0.2130 2.5376 1.5439
C -3.9565 1.0845 0.9346
H 1.1200 -1.6943 -1.5561
H -4.2338 0.8391 -1.1825
H -2.3797 -1.0989 0.2969
C 3.6196 -0.1508 -0.8264
H -4.8058 -0.5000 -0.1862
C -2.7258 -0.5818 -0.5990
H -3.4481 2.9942 1.4919
H 5.5708 -0.8155 0.0383
C 1.4477 1.0424 0.0777
C 4.5048 -0.8449 0.2017
H -4.9757 1.4020 1.1504
C 3.6653 -1.6813 -0.6856
C 2.4510 0.5286 -0.3536
H 1.0871 2.9046 2.0528
H 1.9169 -3.2261 -1.9662
H 4.1938 -0.7522 1.2322
H -3.6141 0.4717 1.7795
S -1.3498 0.3742 -1.2824
N 2.5716 -2.4253 -0.1577
N -1.0278 2.8769 1.7786
H 4.1124 0.2812 -1.6853

Rotational constants (GHz): 0.798, 0.247, 0.203

## CN[C@@H]1C[C@H]1[C@H](O)c1cncnc1, C9H13N3O

26
CN[C@@H]1C[C@H]1[C@H](O)c1cncnc1 C9H13N3O
N -2.9211 -0.8870 -1.7539
C -0.5828 -0.6419 -1.3354
H 3.0134 1.2213 -0.3103
O 0.6615 0.9226 -2.5951
H 0.2779 -2.3066 -0.2741
H 1.5246 1.0131 3.0270
C -1.7868 -0.1922 -1.8653
H -0.0358 1.7504 -0.0431
H -0.0263 -0.9135 2.7967
H -3.7515 -2.6112 -0.9998
N 0.8238 0.9924 2.2983
H 1.7916 -0.4689 1.0319
H -0.6863 0.4941 3.6531
H -1.0831 0.2254 1.9558
C 1.4144 0.5531 1.0719
H 1.5344 -0.5171 -1.3910
C 0.6795 0.1712 -1.3903
N -1.7415 -2.5869 -0.5651
H 1.3248 1.6115 -2.5113
C 0.7919 1.0678 -0.1877
H 2.2109 2.5652 0.6403
H -1.8340 0.7461 -2.4008
C 2.1506 1.5637 0.2439
C -2.8352 -2.0457 -1.1014
C -0.6227 -1.8734 -0.6955
C -0.2923 0.1463 2.7010

Rotational constants (GHz): 1.169, 0.591, 0.447

## CN[C@@H]1C[C@@H]1NC(C)=O, C6H12N2O

21
CN[C@@H]1C[C@@H]1NC(C)=O C6H12N2O
H -0.3830 -0.7710 3.3110
H 2.1454 0.2197 -3.2773
C -0.7814 0.8756 -0.0898
H 0.9261 -0.4298 2.1756
C -2.0883 0.1797 -0.3629
H -2.0417 -0.6745 -1.0222
H -1.8573 0.5529 1.8160
H -2.9871 0.7738 -0.4186
H -0.7813 1.9484 0.0148
H -1.4606 -1.9412 1.4054
N -0.7672 -1.2221 1.2527
C 0.1212 -1.1269 2.4055
N 0.4100 0.3654 -0.6774
C -1.4159 0.0272 0.9731
H 0.5599 -2.1011 2.6099
H 3.1597 0.9826 -2.0616
H 0.6565 -0.5805 -0.4382
C 1.0798 1.0463 -1.6408
O 0.7401 2.1553 -2.0173
C 2.2907 0.3455 -2.2068
H 2.4744 -0.6251 -1.7513

Rotational constants (GHz): 2.784, 0.965, 0.795